## Geometry (calculated, isolated molecules, Å, at the energy minimum)

21
C7H11NO2
H -0.501 -0.888 3.482
N -1.286 -0.277 1.135
C 2.827 0.221 -2.232
H 1.055 -0.144 -0.259
H 3.221 2.098 -1.937
H -1.324 0.743 -2.074
H -1.812 -2.078 3.498
C -0.867 0.393 -1.159
C -1.581 -1.016 3.433
C 0.569 0.202 -1.167
H 0.905 0.772 -3.163
C -2.181 -0.473 2.162
H -0.319 -0.480 1.304
C 1.348 0.418 -2.238
H -2.047 -0.518 4.278
O -3.365 -0.244 2.041
H 3.143 -0.180 -1.264
H -2.750 0.344 -0.179
H 3.125 -0.489 -3.002
O 3.528 1.420 -2.542
C -1.686 0.176 -0.116
SMILES: CC(=O)N/C=C\C=C\CO

17
C6H8ClNO
C 2.033 0.301 0.782
C 3.112 0.498 -0.250
Cl -4.610 -0.720 -0.166
C -1.600 -0.257 0.650
H -0.099 -0.036 2.135
H 4.012 -0.006 0.090
H 2.833 0.127 -1.234
C -0.341 -0.072 1.084
C -2.001 -0.309 -0.737
C -3.245 -0.498 -1.193
N 0.771 0.092 0.270
O 2.247 0.346 1.975
H 3.330 1.562 -0.324
H -1.253 -0.186 -1.511
H 0.666 0.062 -0.727
H -3.486 -0.527 -2.242
H -2.369 -0.375 1.399
SMILES: CC(=O)N/C=C\C=C/Cl

17
C6H8ClNO
H -0.876 1.736 0.336
Cl -1.108 4.387 1.221
C 1.126 -0.178 0.291
C -1.272 -2.564 -1.316
H -2.130 -1.968 -1.010
H 1.980 -0.836 0.324
H 2.124 1.414 1.164
H -0.851 -0.262 -0.344
C 0.084 2.026 0.745
C 0.022 -2.081 -0.714
O 1.014 -2.775 -0.646
N 0.005 -0.780 -0.265
H 1.110 3.657 1.659
H -1.421 -3.599 -1.026
C 1.181 1.082 0.753
H -1.186 -2.525 -2.401
C 0.199 3.267 1.229
SMILES: CC(=O)N/C=C\C=C\Cl

19
C6H10N2O
H -1.888 -3.864 1.510
C 0.326 0.510 -0.608
N -0.272 -1.467 0.634
H 1.043 4.229 -2.964
N 1.130 3.900 -2.018
C -0.860 -3.564 1.708
C 0.925 2.532 -1.858
C -0.800 -2.058 1.750
H 0.075 2.560 0.063
H 0.684 -0.102 -1.430
H 1.278 1.929 -2.685
H -0.215 -3.995 0.945
C 0.422 1.945 -0.760
H 0.614 4.478 -1.376
H -0.549 0.466 1.337
C -0.177 -0.083 0.484
O -1.212 -1.414 2.696
H 0.056 -2.055 -0.112
H -0.580 -3.949 2.684
SMILES: CC(=O)N/C=C/C=C/N

19
C6H10N2O
N -1.346 -0.648 -1.421
H -1.183 -1.667 2.385
H 1.073 2.956 -1.167
H -1.904 -0.652 -2.258
H -0.986 -2.687 -1.714
H 1.959 1.444 -1.409
C -1.031 -1.924 -0.949
H -1.748 -0.046 -0.715
C 1.744 2.238 -0.698
H 0.520 0.036 -0.443
O 1.072 2.377 1.594
C 1.096 1.731 0.565
H 2.661 2.758 -0.434
H -0.547 -3.281 0.534
C -0.744 -1.317 1.461
C -0.746 -2.238 0.326
N 0.513 0.493 0.454
H -0.215 0.520 2.388
C -0.186 -0.093 1.500
SMILES: CC(=O)N/C=C\C=C/N

19
C6H10N2O
O 3.194 1.480 0.213
H -2.803 -0.358 -2.382
H 1.476 1.348 -1.460
C 0.764 0.750 -0.916
C -2.615 -0.689 -1.368
C 2.742 0.293 2.239
H 3.787 0.001 2.280
H -0.646 0.759 -2.426
H 0.647 -0.218 0.921
H 2.596 1.120 2.932
H 2.116 -0.541 2.550
C -1.456 -0.371 -0.766
H -4.539 -1.301 -1.162
H -1.295 -0.721 0.249
N -3.609 -1.500 -0.837
H -3.577 -1.615 0.163
C -0.431 0.410 -1.425
N 1.217 0.378 0.350
C 2.432 0.775 0.844
SMILES: CC(=O)N/C=C\C=C\N